# Computed heats of reaction (gas phase, 298.15 K, ±0.6 kcal/mol)

reaction: type, ΔH (kcal/mol)
CP(C)C=CC=CCl + hydrogen bromide (Br) = CP(C)C=CCC(Cl)Br: addition of hydrogen bromide to the C=C bond, -10.0